# Bonds broken and formed (calculated, isolated molecules, 298.15 K, bond dissociation enthalpies in kJ/mol, from a machine-learned potential, ±2 kJ/mol)

CC(C)C1CCN1 + CCl (chloromethane) -> CC(C)(C)C1CCN1 + Cl (hydrogen chloride); broken C-H in CC(C)C1CCN1 406.0, C-Cl in CCl (chloromethane) 349.7; formed C-C in CC(C)(C)C1CCN1 364.2, H-Cl in Cl (hydrogen chloride) 431.1; ΔH 755.7 - 795.3 = -39.6 kJ/mol

C=COCC(=C)C + CCl (chloromethane) -> C=COCC(=C)CC + Cl (hydrogen chloride); broken C-H in C=COCC(=C)C 373.7, C-Cl in CCl (chloromethane) 349.7; formed C-C in C=COCC(=C)CC 321.6, H-Cl in Cl (hydrogen chloride) 431.1; ΔH 723.4 - 752.7 = -29.3 kJ/mol